## Reaction thermochemistry (calculated, gas phase, 298.15 K, ±0.03 eV)

| reaction | ΔH (eV) | Gibbs energy of reaction (eV) |
| --- | --- | --- |
| CC(=O)NN1CCC(C(C)(C)C)C1 + methane (C) → ethane (CC) + CC(=O)NN1CCC(C(C)C)C1 | 0.191 | 0.132 |